Calculated reaction enthalpies from bond strengths (gas phase, 298.15 K, bond dissociation enthalpies in kcal/mol, from a machine-learned potential, ±0.6 kcal/mol):

CCC=Cc1cccc(Br)c1 + CCl -> Cc1cccc(Br)c1 + CCC=CCl: ΔH 1.4 kcal/mol
  broken: C-C in CCC=Cc1cccc(Br)c1 117.2, C-Cl in CCl 83.6
  formed: C-C in Cc1cccc(Br)c1 103.5, C-Cl in CCC=CCl 95.9